Reaction enthalpies from bond strengths, calculated (gas phase, 298.15 K, bond dissociation enthalpies in kcal/mol, machine-learned potential, ±0.6 kcal/mol)

Fc1ccc(C(Cl)Cc2ccco2)cc1 + CCl (chloromethane) → C (methane) + Fc1ccc(C(Cl)Cc2ccco2)c(Cl)c1: ΔH -4.0 kcal/mol
  broken: H-C in Fc1ccc(C(Cl)Cc2ccco2)cc1 113.6, C-Cl in CCl (chloromethane) 83.6
  formed: H-C in C (methane) 104.7, C-Cl in Fc1ccc(C(Cl)Cc2ccco2)c(Cl)c1 96.5